Molecules relaxed and distorted: computed positions (Å); atoms in the order of the SMILES, hydrogens last

COc1ccc(-c2ccc(C#N)o2)cc1

Relaxed:
{"atoms": ["C", "O", "C", "C", "C", "C", "C", "C", "C", "C", "C", "N", "O", "C", "C", "H", "H", "H", "H", "H", "H", "H", "H", "H"],
 "positions": [[1.764, -2.232, -3.572], [0.485, -2.303, -2.97], [0.263, -1.498, -1.902], [1.202, -0.62, -1.367], [0.864, 0.162, -0.267], [-0.4, 0.084, 0.31], [-0.753, 0.901, 1.459], [-1.889, 1.023, 2.21], [-1.615, 1.993, 3.212], [-0.332, 2.395, 3.0], [0.489, 3.333, 3.671], [1.146, 4.104, 4.234], [0.207, 1.738, 1.936], [-1.336, -0.802, -0.241], [-1.01, -1.584, -1.331], [1.747, -2.941, -4.393], [2.547, -2.511, -2.865], [1.962, -1.231, -3.957], [2.19, -0.534, -1.789], [1.597, 0.84, 0.145], [-2.809, 0.485, 2.068], [-2.268, 2.353, 3.986], [-2.324, -0.88, 0.187], [-1.726, -2.27, -1.761]]}

10.727 eV higher:
{"atoms": ["C", "O", "C", "C", "C", "C", "C", "C", "C", "C", "C", "N", "O", "C", "C", "H", "H", "H", "H", "H", "H", "H", "H", "H"],
 "positions": [[1.82, -2.216, -3.489], [0.487, -2.289, -2.992], [0.474, -1.341, -1.912], [1.277, -0.558, -1.367], [0.673, 0.229, -0.37], [-0.335, 0.21, 0.29], [-0.754, 1.036, 1.449], [-1.81, 0.907, 2.244], [-1.633, 1.863, 3.284], [-0.302, 2.513, 2.787], [0.474, 3.165, 3.629], [1.091, 4.254, 4.309], [0.175, 1.746, 1.871], [-1.472, -0.87, -0.179], [-1.015, -1.724, -1.406], [1.659, -3.002, -4.309], [2.625, -2.7, -2.904], [1.956, -1.115, -3.969], [2.186, -0.421, -1.662], [1.583, 0.732, 0.056], [-2.75, 0.594, 2.121], [-2.484, 2.242, 4.107], [-2.498, -0.922, 0.221], [-1.846, -2.241, -1.65]]}

CC(C)/C=C/[C@@H]1C[C@H]1C(F)F

Relaxed:
{"atoms": ["C", "C", "C", "C", "C", "C", "C", "C", "C", "F", "F", "H", "H", "H", "H", "H", "H", "H", "H", "H", "H", "H", "H", "H", "H"],
 "positions": [[-2.394, 0.469, 2.39], [-1.38, -0.502, 1.788], [-2.059, -1.821, 1.424], [-0.729, 0.103, 0.581], [0.577, 0.347, 0.464], [1.236, 0.922, -0.731], [0.621, 0.83, -2.094], [1.826, -0.005, -1.764], [3.124, 0.362, -2.381], [4.163, -0.097, -1.628], [3.256, -0.213, -3.608], [-2.876, 0.033, 3.265], [-1.915, 1.401, 2.689], [-3.171, 0.708, 1.662], [-0.602, -0.701, 2.529], [-2.838, -1.654, 0.678], [-2.526, -2.27, 2.3], [-1.344, -2.532, 1.012], [-1.393, 0.352, -0.243], [1.232, 0.108, 1.297], [1.824, 1.813, -0.543], [-0.318, 0.31, -2.201], [0.759, 1.664, -2.767], [1.68, -1.067, -1.62], [3.249, 1.439, -2.502]]}

1.833 eV higher:
{"atoms": ["C", "C", "C", "C", "C", "C", "C", "C", "C", "F", "F", "H", "H", "H", "H", "H", "H", "H", "H", "H", "H", "H", "H", "H", "H"],
 "positions": [[-2.394, 0.469, 2.39], [-1.38, -0.502, 1.788], [-2.274, -1.608, 1.547], [-0.729, 0.103, 0.581], [0.577, 0.347, 0.464], [1.236, 0.922, -0.731], [0.621, 0.83, -2.094], [1.826, -0.005, -1.764], [3.124, 0.362, -2.381], [4.163, -0.097, -1.628], [3.256, -0.213, -3.608], [-2.876, 0.033, 3.265], [-1.915, 1.401, 2.689], [-3.171, 0.708, 1.662], [-0.602, -0.701, 2.529], [-2.838, -1.654, 0.678], [-2.526, -2.27, 2.3], [-1.344, -2.532, 1.012], [-1.393, 0.352, -0.243], [1.232, 0.108, 1.297], [1.824, 1.813, -0.543], [-0.318, 0.31, -2.201], [0.759, 1.664, -2.767], [1.68, -1.067, -1.62], [3.249, 1.439, -2.502]]}